Conformers of CC(C)c1cccc(S(N)(=O)=O)c1C(=O)O[C@@H]1CC[C@H]2CCC[C@H]21, computed (isolated molecules, atoms numbered as in the SMILES, hydrogens last, machine-learned potential, ±0.4 kJ/mol)

conformer	shape	ΔE (kJ/mol)
1	C1-C2-C4-C5 76°; C7-C8-S9-N10 110°; C8-S9-N10-H35 -72°; C8-C13-C14-O15 67°; C13-C14-O16-C17 179°; hydrogen bond N10-H···O15 2.05 Å	0.0
2	C1-C2-C4-C5 47°; C7-C8-S9-N10 -110°; C8-S9-N10-H35 72°; C8-C13-C14-O15 -67°; C13-C14-O16-C17 -177°; hydrogen bond N10-H···O15 2.04 Å	3.8
3	C1-C2-C4-C5 78°; C7-C8-S9-N10 106°; C8-S9-N10-H35 80°; C8-C13-C14-O15 66°; C13-C14-O16-C17 -179°; hydrogen bond N10-H···O15 2.15 Å	7.2
4	C1-C2-C4-C5 -78°; C7-C8-S9-N10 -109°; C8-S9-N10-H35 -59°; C8-C13-C14-O15 -69°; C13-C14-O16-C17 -176°; hydrogen bond N10-H···O15 2.08 Å	8.1
5	C1-C2-C4-C5 -95°; C7-C8-S9-N10 -108°; C8-S9-N10-H35 71°; C8-C13-C14-O15 -68°; C13-C14-O16-C17 -168°; hydrogen bond N10-H···O15 2.04 Å	11.5